Proton affinities, calculated (gas phase, 298.15 K, from a machine-learned potential, ±1.8 kJ/mol):

NCC=NCBr:

ion formed: atom, proton affinity (kJ/mol)
- NCC=[NH+]CBr: N, 934.2
- [NH3+]CC=NCBr: N, 919.1

CCCCCCC(=O)O:

- CCCCCCC(O)=[OH+]: O, 811.4

CC(=O)NC(C)F:

- CC(=[OH+])NC(C)F: O, 866.4